Electron affinities of radicals (computed, gas phase, 298.15 K, from a machine-learned potential, ±3 kJ/mol):

radical,anion,electron affinity (kJ/mol)
[O]C(=O)c1[nH]ccc1Cc1c[nH]nn1,O=C([O-])c1[nH]ccc1Cc1c[nH]nn1,389.9
O=C(O)C1=C(Cc2c[nH]nn2)C=C[N]1,O=C(O)c1[n-]ccc1Cc1c[nH]nn1,336.3
[O]C(=O)c1cc(CC=NO)cc(C(F)F)c1,O=C([O-])c1cc(CC=NO)cc(C(F)F)c1,383.9
[O]N=CCc1cc(C(=O)O)cc(C(F)F)c1,O=C(O)c1cc(CC=N[O-])cc(C(F)F)c1,211.8